Calculated vibrations (gas phase, harmonic)

**CN[C@H]1CC[C@H]2CCCCS[C@H]2C1, C11H21NS**

Frequencies (harmonic, cm-1): 58, 89, 113, 130, 200, 223, 230, 243, 271, 280, 321, 342, 377, 394, 434, 480, 497, 510, 563, 643, 685, 723, 765, 777, 824, 834, 847, 895, 911, 927, 953, 972, 989, 1011, 1038, 1070, 1082, 1093, 1098, 1113, 1125, 1139, 1150, 1170, 1186, 1208, 1218, 1237, 1262, 1280, 1283, 1297, 1308, 1328, 1335, 1365, 1370, 1378, 1381, 1383, 1395, 1399, 1401, 1410, 1460, 1465, 1474, 1479, 1485, 1488, 1495, 1498, 1505, 1511, 1529, 2918, 2961, 2968, 3015, 3018, 3021, 3024, 3028, 3029, 3032, 3044, 3062, 3069, 3069, 3070, 3074, 3080, 3084, 3092, 3124, 3529
Zero-point energy: 195.4 kcal/mol
Entropy at 298.15 K (vibrations below 60 cm^-1 counted as 60): 461.8 J/(mol K)
Rotational constants (GHz): 1.274, 0.505, 0.428

**CN[C@H]1CC[C@@H]2CCCCS[C@H]2C1, C11H21NS**

Frequencies (harmonic, cm-1): 50, 76, 108, 127, 171, 201, 230, 240, 263, 300, 314, 323, 350, 388, 418, 444, 477, 501, 521, 562, 676, 754, 799, 806, 815, 833, 868, 884, 916, 926, 964, 986, 1007, 1028, 1040, 1071, 1089, 1104, 1108, 1122, 1128, 1138, 1144, 1183, 1188, 1212, 1229, 1236, 1252, 1275, 1284, 1297, 1310, 1325, 1333, 1341, 1347, 1376, 1385, 1385, 1392, 1398, 1405, 1409, 1460, 1467, 1481, 1485, 1488, 1493, 1495, 1498, 1503, 1508, 1527, 2897, 2966, 2998, 3011, 3012, 3018, 3022, 3025, 3026, 3030, 3049, 3063, 3066, 3070, 3073, 3076, 3081, 3088, 3100, 3128, 3520
Zero-point energy: 195.2 kcal/mol
Entropy at 298.15 K (vibrations below 60 cm^-1 counted as 60): 469.6 J/(mol K)
Rotational constants (GHz): 1.425, 0.398, 0.336